Computed geometry and vibrations (isolated molecules, Å, at the energy minimum):

**CC(C)c1cc2cccc(C=O)c2[nH]1, C12H13NO**

27
CC(C)c1cc2cccc(C=O)c2[nH]1 C12H13NO
C 0.3710 0.9062 0.5972
C -0.9879 -3.0642 -0.3166
C 2.4701 2.6711 0.9240
H -2.5249 -2.3655 -2.4927
H -0.0736 -2.4009 -2.1367
H -1.6474 -2.6907 0.4681
H -0.0629 -3.3975 0.1508
C -0.9382 2.0149 2.4008
H -1.4039 -0.1797 0.6931
H 1.2623 3.5627 2.4688
C 0.2558 1.9032 1.5730
C 0.0304 -0.8311 -0.7753
H -1.8397 -0.7577 -2.7666
H 3.2843 3.3673 1.0625
N -0.5097 -0.0718 0.2452
H -2.7065 -1.1103 -1.2716
C 2.5718 1.6773 -0.0423
C 1.2704 -0.3386 -1.0845
C 1.5164 0.7771 -0.2189
H -1.4748 -3.9238 -0.7763
H 1.9246 -0.7319 -1.8437
C -0.7197 -1.9822 -1.3628
O -1.9000 1.2705 2.3112
H 3.4625 1.6024 -0.6511
C -2.0239 -1.5238 -2.0155
H -0.9330 2.8343 3.1392
C 1.3264 2.7826 1.7208

Frequencies (harmonic, cm-1): 30, 81, 115, 131, 198, 212, 216, 230, 261, 289, 302, 401, 404, 416, 503, 516, 578, 584, 594, 598, 673, 715, 751, 759, 780, 814, 891, 899, 919, 934, 974, 978, 992, 1020, 1067, 1072, 1078, 1138, 1150, 1190, 1204, 1231, 1263, 1317, 1344, 1347, 1364, 1383, 1405, 1413, 1425, 1450, 1493, 1493, 1499, 1510, 1513, 1529, 1601, 1640, 1655, 1719, 2952, 3033, 3035, 3054, 3105, 3111, 3123, 3124, 3175, 3185, 3206, 3249, 3639
Zero-point energy: 140.4 kcal/mol
Entropy at 298.15 K (vibrations below 60 cm^-1 counted as 60): 457.8 J/(mol K)
Rotational constants (GHz): 1.157, 0.512, 0.384

**CC(C)c1cc2cccc(CN)c2[nH]1, C12H16N2**

30
CC(C)c1cc2cccc(CN)c2[nH]1 C12H16N2
C 0.0999 0.0236 1.4353
C -0.2306 -0.7412 -0.6494
H -0.0226 -0.0684 -3.9814
N 0.2683 0.2992 0.0946
H 0.2713 0.5486 3.4438
H 1.3919 0.0655 -2.9428
H 2.3016 1.7332 1.4912
H -1.7722 -3.9481 -2.0635
C 2.0187 1.2729 2.4389
C -1.3366 -3.0516 -1.6451
C -0.4752 -1.2131 1.5660
H -1.3431 2.1301 2.4055
C -0.7027 -1.7243 0.2458
C -0.2848 -0.8851 -2.0394
H 2.5836 0.3484 2.5451
H -0.9294 -2.2061 -3.5840
H 0.3792 2.1843 -3.1484
H -1.0340 1.6419 -2.5600
N -0.0308 1.5093 -2.5166
C -0.8580 -2.0551 -2.5143
H -0.0539 2.8061 1.4090
H -1.6271 -3.6749 0.3884
C 0.5143 1.0061 2.4828
H 0.4952 1.1851 -0.3269
H 2.3091 1.9523 3.2402
C -0.2707 2.3123 2.3579
C 0.3023 0.1470 -2.9589
C -1.2583 -2.9019 -0.2719
H 0.0014 3.0004 3.1581
H -0.7069 -1.6968 2.5000

Frequencies (harmonic, cm-1): 30, 80, 100, 116, 155, 207, 224, 231, 256, 268, 292, 306, 376, 410, 418, 504, 513, 564, 584, 586, 596, 644, 715, 733, 757, 775, 809, 875, 883, 898, 906, 933, 970, 973, 982, 995, 1031, 1077, 1082, 1089, 1138, 1149, 1175, 1186, 1202, 1242, 1265, 1301, 1325, 1344, 1345, 1367, 1385, 1402, 1422, 1423, 1455, 1481, 1492, 1497, 1508, 1513, 1513, 1536, 1602, 1642, 1653, 1661, 3006, 3030, 3033, 3049, 3052, 3101, 3108, 3120, 3122, 3169, 3182, 3199, 3243, 3492, 3580, 3614
Zero-point energy: 163.4 kcal/mol
Entropy at 298.15 K (vibrations below 60 cm^-1 counted as 60): 471.2 J/(mol K)
Rotational constants (GHz): 1.097, 0.507, 0.380

**CC(C)c1cc2cccc([N+](=O)[O-])c2[nH]1, C11H12N2O2**

27
CC(C)c1cc2cccc([N+](=O)[O-])c2[nH]1 C11H12N2O2
C -0.4804 -1.2879 -2.7304
C 1.9190 2.1867 1.4299
H 0.7499 3.1269 -0.0997
C 0.2608 1.1053 -0.0912
C -0.5972 -2.4089 -0.1618
C 0.6111 2.3511 0.6554
H -0.9985 -3.2527 -3.4101
H -0.6804 2.0384 2.3738
C -0.5209 2.7796 1.5892
O -0.4262 -2.2578 2.1176
H 2.7331 1.8890 0.7714
C -0.2790 -1.0589 -0.3196
H 1.8177 1.4272 2.2069
H 0.0337 -0.2402 1.5694
C -0.2188 -0.4894 -1.6163
C 0.1275 0.8893 -1.4347
C -0.7946 -2.6293 -2.5523
H -0.2733 3.7238 2.0729
C -0.8535 -3.1922 -1.2762
O -0.9414 -4.1806 1.2648
N 0.0128 -0.0786 0.5785
H 2.1897 3.1230 1.9165
H -1.4563 2.9025 1.0458
N -0.6616 -2.9982 1.1596
H -1.0970 -4.2329 -1.1312
H -0.4384 -0.8662 -3.7251
H 0.2622 1.6309 -2.2032

Frequencies (harmonic, cm-1): 31, 64, 88, 114, 145, 210, 231, 235, 266, 266, 292, 379, 396, 404, 437, 496, 544, 560, 581, 582, 642, 692, 712, 749, 750, 795, 817, 826, 885, 898, 932, 935, 975, 984, 995, 1007, 1074, 1080, 1137, 1151, 1176, 1202, 1216, 1240, 1312, 1337, 1343, 1357, 1373, 1389, 1406, 1426, 1447, 1490, 1492, 1499, 1510, 1514, 1526, 1577, 1604, 1632, 1681, 3034, 3035, 3056, 3106, 3112, 3124, 3126, 3190, 3209, 3231, 3251, 3664
Zero-point energy: 136.2 kcal/mol
Entropy at 298.15 K (vibrations below 60 cm^-1 counted as 60): 473.0 J/(mol K)
Rotational constants (GHz): 0.990, 0.442, 0.327

**CC(C)c1cccc2cc(Br)[nH]c12, C11H12BrN**

25
CC(C)c1cccc2cc(Br)[nH]c12 C11H12BrN
H 0.3392 -2.8071 2.9558
H 1.7551 1.8484 -0.1468
C 0.0187 1.2472 -1.3302
C -2.0231 0.3225 -0.1753
C -2.6778 -0.5011 0.7565
C 1.6369 -1.6663 1.6331
N 1.4247 -0.7300 0.6533
H -2.4671 -1.9733 2.3058
C -1.9643 -1.3398 1.5888
H 1.3169 2.9771 -1.4230
H 1.1755 1.1338 -3.1563
C 0.4574 -2.0799 2.1730
H 2.1546 -0.2870 0.1299
H 0.3507 2.8845 0.0549
C 0.7779 0.4591 -2.3980
H 0.1242 -0.2621 -2.8862
H -0.7903 1.7801 -1.8354
C -0.5674 -1.3510 1.4830
H -3.7565 -0.4726 0.8169
C -0.6429 0.3454 -0.3163
C 0.0658 -0.5131 0.5378
Br 3.3769 -2.1871 2.0397
H 1.6183 -0.0942 -1.9773
C 0.9119 2.2991 -0.6717
H -2.6154 0.9674 -0.8120

Frequencies (harmonic, cm-1): 64, 97, 106, 109, 201, 206, 232, 243, 275, 280, 320, 343, 359, 422, 484, 557, 559, 609, 616, 637, 680, 756, 773, 816, 859, 903, 906, 931, 941, 972, 975, 993, 1076, 1111, 1137, 1141, 1172, 1198, 1217, 1261, 1294, 1346, 1354, 1356, 1384, 1406, 1424, 1442, 1459, 1490, 1498, 1505, 1517, 1526, 1559, 1638, 1654, 3035, 3036, 3039, 3104, 3110, 3119, 3121, 3170, 3188, 3204, 3270, 3694
Zero-point energy: 127.9 kcal/mol
Entropy at 298.15 K (vibrations below 60 cm^-1 counted as 60): 461.9 J/(mol K)
Rotational constants (GHz): 0.970, 0.355, 0.276

**CC(C)c1cccc2cc(S(C)(=O)=O)[nH]c12, C12H15NO2S**

31
CC(C)c1cccc2cc(S(C)(=O)=O)[nH]c12 C12H15NO2S
H 2.2252 0.7631 -0.7768
H -0.6089 3.4557 1.5130
H 3.1553 1.1791 2.1800
H 1.7965 2.4426 -1.0763
C -2.3344 2.2842 0.9858
O 1.1314 -3.4206 -0.5829
H -3.0199 3.0741 1.2579
H 1.5496 2.8474 1.3520
C 1.4744 1.8233 0.9794
S -0.2246 -3.2899 -1.0387
H 0.2075 -4.0419 -3.1851
C -0.9492 2.5017 1.1305
H -2.9535 -1.7768 -0.5457
C 2.1100 0.9105 2.0291
C 2.2352 1.7645 -0.3457
H -3.8810 0.9168 0.4005
H 1.1264 -1.0179 0.0189
C -1.8950 0.0863 0.1673
H 1.5909 0.9944 2.9825
O -1.2122 -4.2749 -0.7283
N 0.1540 -0.7972 -0.1021
C 0.0004 1.5486 0.8054
C -0.7762 -1.7442 -0.4603
H -1.1901 -2.9257 -3.1528
C -0.1810 -3.1038 -2.7938
C -0.5092 0.3324 0.3139
C -2.8191 1.0872 0.5082
H 0.4814 -2.2806 -3.0462
H 2.0822 -0.1386 1.7321
C -2.0430 -1.2467 -0.3266
H 3.2769 2.0469 -0.1950

Frequencies (harmonic, cm-1): 36, 58, 77, 89, 111, 174, 188, 203, 214, 223, 246, 269, 300, 314, 319, 359, 368, 450, 481, 498, 504, 549, 560, 564, 617, 622, 652, 688, 761, 779, 796, 839, 861, 903, 914, 932, 957, 973, 978, 979, 988, 995, 1075, 1106, 1140, 1140, 1173, 1176, 1200, 1222, 1264, 1309, 1344, 1353, 1353, 1368, 1382, 1390, 1408, 1426, 1444, 1453, 1459, 1462, 1491, 1499, 1506, 1517, 1526, 1565, 1634, 1654, 3036, 3038, 3040, 3060, 3106, 3113, 3120, 3122, 3165, 3171, 3178, 3190, 3206, 3262, 3659
Zero-point energy: 158.5 kcal/mol
Entropy at 298.15 K (vibrations below 60 cm^-1 counted as 60): 518.8 J/(mol K)
Rotational constants (GHz): 0.808, 0.326, 0.259

**CCc1cc2cccc(C(=O)O)c2[nH]1, C11H11NO2**

25
CCc1cc2cccc(C(=O)O)c2[nH]1 C11H11NO2
H 2.6980 -1.5311 -2.1926
H 2.9297 0.1850 -1.8780
H 0.6155 -2.8461 0.7303
H -2.3623 -2.5149 1.1982
C 0.4298 -1.8037 0.5358
C -2.8688 0.7952 0.5755
C -0.8265 -1.1169 0.6160
C -2.1335 -1.4909 0.9355
H -3.6642 1.5249 0.5610
N 0.7644 0.3447 0.0090
H 4.2826 -0.9282 -1.6946
H -4.1530 -0.8170 1.1614
C -1.2324 2.5762 -0.1204
H 1.1912 1.2152 -0.2587
H 3.1217 -2.0486 0.2203
O -0.1128 2.9474 -0.4096
C 1.3740 -0.8847 0.1655
C -1.5762 1.2011 0.2506
C 3.2094 -0.8157 -1.5508
H -1.9217 4.2798 -0.3838
O -2.2786 3.4229 -0.1200
C 2.8336 -1.0443 -0.0872
C -0.5673 0.2314 0.2772
C -3.1404 -0.5338 0.9133
H 3.3879 -0.3479 0.5464

Frequencies (harmonic, cm-1): 40, 71, 96, 136, 145, 213, 219, 261, 299, 358, 379, 413, 470, 507, 558, 569, 581, 611, 636, 652, 698, 746, 756, 763, 788, 800, 833, 882, 932, 961, 982, 988, 1016, 1075, 1080, 1096, 1154, 1169, 1205, 1223, 1246, 1287, 1319, 1350, 1353, 1387, 1415, 1419, 1450, 1484, 1493, 1506, 1511, 1530, 1607, 1640, 1662, 1761, 3037, 3043, 3096, 3122, 3128, 3184, 3201, 3219, 3250, 3641, 3780
Zero-point energy: 126.5 kcal/mol
Entropy at 298.15 K (vibrations below 60 cm^-1 counted as 60): 452.9 J/(mol K)
Rotational constants (GHz): 1.064, 0.544, 0.370